Bond strengths, calculated (gas phase, 298.15 K, machine-learned potential, ±2 kJ/mol):

**COC(=O)CC(=O)NCc1ccc(Cl)cc1**

bond: radicals formed | bond dissociation enthalpy (kJ/mol)
C-H: COC(=O)CC(=O)NCc1c[c]c(Cl)cc1 + [H] (hydrogen atom) | 478
C-H: COC(=O)CC(=O)NCc1[c]cc(Cl)cc1 + [H] (hydrogen atom) | 471
N-H: COC(=O)CC(=O)[N]Cc1ccc(Cl)cc1 + [H] (hydrogen atom) | 466
C-O: C[O] (methoxy radical) + O=[C]CC(=O)NCc1ccc(Cl)cc1 | 426
C-N: COC(=O)C[C]=O + [NH]Cc1ccc(Cl)cc1 | 421
C-H: [CH2]OC(=O)CC(=O)NCc1ccc(Cl)cc1 + [H] (hydrogen atom) | 419
C-Cl: COC(=O)CC(=O)NCc1cc[c]cc1 + [Cl] (chlorine atom) | 407
C-C: [CH2]NC(=O)CC(=O)OC + Clc1cc[c]cc1 | 405
C-H: COC(=O)[CH]C(=O)NCc1ccc(Cl)cc1 + [H] (hydrogen atom) | 388
C-C: CO[C]=O + [CH2]C(=O)NCc1ccc(Cl)cc1 | 381
C-O: [CH3] (methyl radical) + [O]C(=O)CC(=O)NCc1ccc(Cl)cc1 | 377
C-N: COC(=O)CC([NH])=O + [CH2]c1ccc(Cl)cc1 | 361
C-C: [CH2]C(=O)OC + O=[C]NCc1ccc(Cl)cc1 | 357
C-H: COC(=O)CC(=O)N[CH]c1ccc(Cl)cc1 + [H] (hydrogen atom) | 342

**COC(=O)CNC(=O)CC#N**

C-C: [CH2]C(=O)NCC(=O)OC + [C]#N | 489
N-H: COC(=O)C[N]C(=O)CC#N + [H] (hydrogen atom) | 463
C-O: C[O] (methoxy radical) + N#CCC(=O)NC[C]=O | 426
C-N: COC(=O)C[NH] + N#CC[C]=O | 421
C-H: [CH2]OC(=O)CNC(=O)CC#N + [H] (hydrogen atom) | 419
C-N: [CH2]C(=O)OC + N#CCC([NH])=O | 398
C-H: COC(=O)CNC(=O)[CH]C#N + [H] (hydrogen atom) | 396
C-O: [CH3] (methyl radical) + N#CCC(=O)NCC([O])=O | 377
C-C: CO[C]=O + [CH2]NC(=O)CC#N | 364
C-H: COC(=O)[CH]NC(=O)CC#N + [H] (hydrogen atom) | 359
C-C: COC(=O)CN[C]=O + [CH2]C#N | 336

**COC(=O)CNC(=O)CC(=O)O**

O-H: COC(=O)CNC(=O)CC([O])=O + [H] (hydrogen atom) | 469
N-H: COC(=O)C[N]C(=O)CC(=O)O + [H] (hydrogen atom) | 465
C-O: COC(=O)CNC(=O)C[C]=O + [OH] (hydroxyl radical) | 464
C-O: C[O] (methoxy radical) + O=[C]CNC(=O)CC(=O)O | 425
C-N: COC(=O)C[NH] + O=[C]CC(=O)O | 421
C-H: [CH2]OC(=O)CNC(=O)CC(=O)O + [H] (hydrogen atom) | 420
C-N: [CH2]C(=O)OC + [NH]C(=O)CC(=O)O | 397
C-H: COC(=O)CNC(=O)[CH]C(=O)O + [H] (hydrogen atom) | 388
C-C: [CH2]C(=O)NCC(=O)OC + O=[C]O | 379
C-O: [CH3] (methyl radical) + [O]C(=O)CNC(=O)CC(=O)O | 376
C-C: CO[C]=O + [CH2]NC(=O)CC(=O)O | 369
C-H: COC(=O)[CH]NC(=O)CC(=O)O + [H] (hydrogen atom) | 362
C-C: COC(=O)CN[C]=O + [CH2]C(=O)O | 355

**COC(=O)CNC(=O)CC1CC1**

N-H: COC(=O)C[N]C(=O)CC1CC1 + [H] (hydrogen atom) | 456
C-H: COC(=O)CNC(=O)CC1[CH]C1 + [H] (hydrogen atom) | 456
C-H: COC(=O)CNC(=O)C[C]1CC1 + [H] (hydrogen atom) | 445
C-O: C[O] (methoxy radical) + O=[C]CNC(=O)CC1CC1 | 429
C-H: [CH2]OC(=O)CNC(=O)CC1CC1 + [H] (hydrogen atom) | 418
C-N: COC(=O)C[NH] + O=[C]CC1CC1 | 409
C-C: [CH2]C(=O)NCC(=O)OC + [CH]1CC1 | 405
C-N: [CH2]C(=O)OC + [NH]C(=O)CC1CC1 | 390
C-H: COC(=O)CNC(=O)[CH]C1CC1 + [H] (hydrogen atom) | 383
C-O: [CH3] (methyl radical) + [O]C(=O)CNC(=O)CC1CC1 | 374
C-C: CO[C]=O + [CH2]NC(=O)CC1CC1 | 366
C-C: COC(=O)CN[C]=O + [CH2]C1CC1 | 361
C-H: COC(=O)[CH]NC(=O)CC1CC1 + [H] (hydrogen atom) | 351